Reaction thermochemistry, computed (isolated molecules, 298.15 K, ±0.9 kcal/mol):

| reaction | type | heat of reaction (kcal/mol) | Gibbs energy of reaction (kcal/mol) | log10 K |
| --- | --- | --- | --- | --- |
| OB(O)N1CCCC2SCC(CCCn3cnnn3)CC21 + hydrogen peroxide (OO) ⇌ O=S1CC(CCCn2cnnn2)CC2C1CCCN2B(O)O + water (O) | oxidation of the sulfur atom with hydrogen peroxide | -46.9 | -44.8 | 32.8 |
| CC(C)C1OC1c1ccc(N)cc1 + methane (C) ⇌ CC1OC1c1ccc(N)cc1 + propane (CCC) | exchange of groups with methane | 4.8 | 2.9 | -2.1 |